Proton affinities (calculated, isolated molecules, 298.15 K, ±2 kJ/mol)

O=CCNc1cccc(Br)c1

ion formed              atom  proton affinity (kJ/mol)
O=CC[NH2+]c1cccc(Br)c1  N     885

O=CCNc1cccc(C(=O)O)c1

ion formed                  atom  proton affinity (kJ/mol)
O=CC[NH2+]c1cccc(C(=O)O)c1  N     890
O=CCNc1cccc(C(O)=[OH+])c1   O     844

O=CCNc1cccc(C(F)(F)F)c1

ion formed                    atom  proton affinity (kJ/mol)
O=CC[NH2+]c1cccc(C(F)(F)F)c1  N     873

O=Cc1cccc(NCC(F)(F)F)c1

ion formed                    atom  proton affinity (kJ/mol)
O=Cc1cccc([NH2+]CC(F)(F)F)c1  N     856
[OH+]=Cc1cccc(NCC(F)(F)F)c1   O     850

O=Cc1cccc(NCCO)c1

ion formed              atom  proton affinity (kJ/mol)
O=Cc1cccc([NH2+]CCO)c1  N     918
OCCNc1cccc(C=[OH+])c1   O     870

O=Cc1cccc(NCCc2ccccc2)c1

ion formed                     atom  proton affinity (kJ/mol)
O=Cc1cccc([NH2+]CCc2ccccc2)c1  N     922
[OH+]=Cc1cccc(NCCc2ccccc2)c1   O     870

O=Cc1cccc(NCCl)c1

ion formed              atom  proton affinity (kJ/mol)
O=Cc1cccc([NH2+]CCl)c1  N     852
[OH+]=Cc1cccc(NCCl)c1   O     848

O=Cc1cccc(NCc2ccccc2)c1

ion formed                    atom  proton affinity (kJ/mol)
O=Cc1cccc([NH2+]Cc2ccccc2)c1  N     916
[OH+]=Cc1cccc(NCc2ccccc2)c1   O     872

O=[N+]([O-])CNc1cccc(Br)c1

ion formed                       atom  proton affinity (kJ/mol)
O=[N+]([O-])C[NH2+]c1cccc(Br)c1  N     828

O=[N+]([O-])CNc1cccc(C2CC2)c1

ion formed                          atom  proton affinity (kJ/mol)
O=[N+]([O-])C[NH2+]c1cccc(C2CC2)c1  N     858

O=[N+]([O-])CNc1cccc(Cc2ccccc2)c1

ion formed                              atom  proton affinity (kJ/mol)
O=[N+]([O-])C[NH2+]c1cccc(Cc2ccccc2)c1  N     858

O=[N+]([O-])CNc1cccc(O)c1

ion formed                      atom  proton affinity (kJ/mol)
O=[N+]([O-])C[NH2+]c1cccc(O)c1  N     846
O=[N+]([O-])CNc1cccc([OH2+])c1  O     744